Calculated bond strengths (isolated molecules, 298.15 K, some bonds left out, machine-learned potential, ±0.7 kcal/mol)

CNc1cnnc(C#N)c1C(=O)Nc1conn1

bond	radicals formed	bond dissociation enthalpy (kcal/mol)
C-N	methyl radical, [CH3] + N#Cc1nncc([NH])c1C(=O)Nc1conn1	85.2
C-N	C[NH] + N#Cc1nnc[c]c1C(=O)Nc1conn1	110.5
C-C	CNc1cnn[c]c1C(=O)Nc1conn1 + [C]#N	120.6
C-C	CNc1[c]c(C#N)nnc1 + O=[C]Nc1conn1	104.2
C-N	CNc1cnnc(C#N)c1[C]=O + [NH]c1conn1	84.0
C-N	CNc1cnnc(C#N)c1C([NH])=O + [c]1conn1	119.5
C-H	[CH2]Nc1cnnc(C#N)c1C(=O)Nc1conn1 + hydrogen atom, [H]	92.3
N-H	C[N]c1cnnc(C#N)c1C(=O)Nc1conn1 + hydrogen atom, [H]	99.3
C-H	CNc1[c]nnc(C#N)c1C(=O)Nc1conn1 + hydrogen atom, [H]	107.3

CNc1cnnc(C(=O)OCNC(=O)c2cccs2)c1CN

bond	radicals formed	bond dissociation enthalpy (kcal/mol)
C-N	methyl radical, [CH3] + [NH]c1cnnc(C(=O)OCNC(=O)c2cccs2)c1CN	80.8
C-N	C[NH] + NCc1[c]cnnc1C(=O)OCNC(=O)c1cccs1	107.2
C-C	CNc1cnn[c]c1CN + O=[C]OCNC(=O)c1cccs1	101.2
C-O	CNc1cnnc([C]=O)c1CN + [O]CNC(=O)c1cccs1	102.5
C-O	CNc1cnnc(C([O])=O)c1CN + [CH2]NC(=O)c1cccs1	87.4
C-N	[CH2]OC(=O)c1nncc(NC)c1CN + [NH]C(=O)c1cccs1	101.1
C-N	CNc1cnnc(C(=O)OC[NH])c1CN + O=[C]c1cccs1	98.2
C-C	CNc1cnnc(C(=O)OCN[C]=O)c1CN + [c]1cccs1	108.6
C-C	CNc1[c]c(C(=O)OCNC(=O)c2cccs2)nnc1 + [CH2]N	100.1
C-N	[CH2]c1c(NC)cnnc1C(=O)OCNC(=O)c1cccs1 + amino radical, [NH2]	78.8
C-H	[CH2]Nc1cnnc(C(=O)OCNC(=O)c2cccs2)c1CN + hydrogen atom, [H]	92.3
N-H	C[N]c1cnnc(C(=O)OCNC(=O)c2cccs2)c1CN + hydrogen atom, [H]	97.3
C-H	CNc1[c]nnc(C(=O)OCNC(=O)c2cccs2)c1CN + hydrogen atom, [H]	107.3
C-H	CNc1cnnc(C(=O)O[CH]NC(=O)c2cccs2)c1CN + hydrogen atom, [H]	100.3
N-H	CNc1cnnc(C(=O)OC[N]C(=O)c2cccs2)c1CN + hydrogen atom, [H]	109.6
C-H	CNc1cnnc(C(=O)OCNC(=O)c2[c]ccs2)c1CN + hydrogen atom, [H]	115.0
C-H	CNc1cnnc(C(=O)OCNC(=O)c2c[c]cs2)c1CN + hydrogen atom, [H]	115.9
C-H	CNc1cnnc(C(=O)OCNC(=O)c2cc[c]s2)c1CN + hydrogen atom, [H]	117.7
C-H	CNc1cnnc(C(=O)OCNC(=O)c2cccs2)c1[CH]N + hydrogen atom, [H]	84.9
N-H	CNc1cnnc(C(=O)OCNC(=O)c2cccs2)c1C[NH] + hydrogen atom, [H]	102.1